Proton affinities, computed (isolated molecules, 298.15 K, ±0.5 kcal/mol):

C=C(C)C(CC(N)=O)N=O

ion formed: atom, proton affinity (kcal/mol)
- C=C(C)C(CC(N)=[OH+])N=O: O, 210.4

O=C1CCC(B(O)O)N1

- OB(O)C1CCC(=[OH+])N1: O, 217.1
- O=C1CCC(B(O)[OH2+])N1: O, 173.3

N#CC(O)C=CC(=O)C1CO1

- N#CC(O)C=CC(=[OH+])C1CO1: O, 198.4
- N#CC(O)C=CC(=O)C1C[OH+]1: O, 190.6
- [NH+]#CC(O)C=CC(=O)C1CO1: N, 187.8